# Conformers, computed (gas phase, atoms numbered as in the SMILES, hydrogens last, ±0.4 kJ/mol)

## COc1ccc([C@H]2CC[C@H](CCO)CC2)cc1

conformer: shape | energy above the lowest (kJ/mol)
1: C1-O2-C3-C4 0°; C5-C6-C7-C8 118°; C9-C10-C11-C12 60°; C10-C11-C12-O13 59°; C11-C12-O13-H33 179°; C6 on C7 equatorial; C11 on C10 equatorial | 0.0
2: C1-O2-C3-C4 -1°; C5-C6-C7-C8 -57°; C9-C10-C11-C12 179°; C10-C11-C12-O13 -58°; C11-C12-O13-H33 -178°; C6 on C7 equatorial; C11 on C10 equatorial | 0.6
3: C1-O2-C3-C4 -180°; C5-C6-C7-C8 121°; C9-C10-C11-C12 63°; C10-C11-C12-O13 57°; C11-C12-O13-H33 61°; C6 on C7 equatorial; C11 on C10 equatorial | 1.2
4: C1-O2-C3-C4 180°; C5-C6-C7-C8 117°; C9-C10-C11-C12 63°; C10-C11-C12-O13 177°; C11-C12-O13-H33 -59°; C6 on C7 equatorial; C11 on C10 equatorial | 2.7
5: C1-O2-C3-C4 -180°; C5-C6-C7-C8 119°; C9-C10-C11-C12 173°; C10-C11-C12-O13 -175°; C11-C12-O13-H33 -179°; C6 on C7 equatorial; C11 on C10 equatorial | 2.9

## COc1ccc([C@H]2CC[C@H](CN)CC2)cc1

1: C1-O2-C3-C4 1°; C5-C6-C7-C8 118°; C9-C10-C11-N12 175°; C10-C11-N12-H30 -56°; C6 on C7 equatorial; C11 on C10 equatorial | 0.0
2: C1-O2-C3-C4 -179°; C5-C6-C7-C8 -59°; C9-C10-C11-N12 63°; C10-C11-N12-H30 170°; C6 on C7 equatorial; C11 on C10 equatorial | 0.1
3: C1-O2-C3-C4 1°; C5-C6-C7-C8 -62°; C9-C10-C11-N12 175°; C10-C11-N12-H30 -55°; C6 on C7 equatorial; C11 on C10 equatorial | 0.6
4: C1-O2-C3-C4 -180°; C5-C6-C7-C8 111°; C9-C10-C11-N12 62°; C10-C11-N12-H30 171°; C6 on C7 equatorial; C11 on C10 equatorial | 0.7
5: C1-O2-C3-C4 -180°; C5-C6-C7-C8 117°; C9-C10-C11-N12 174°; C10-C11-N12-H30 174°; C6 on C7 equatorial; C11 on C10 equatorial | 0.7

## COc1ccc([C@H]2CC[C@@H](NC(C)=O)CC2)cc1

1: C1-O2-C3-C4 0°; C5-C6-C7-C8 120°; C9-C10-N11-C12 -78°; C10-N11-C12-C13 -179°; C6 on C7 equatorial; N11 on C10 axial | 0.0
2: C1-O2-C3-C4 180°; C5-C6-C7-C8 -68°; C9-C10-N11-C12 -159°; C10-N11-C12-C13 178°; C6 on C7 equatorial; N11 on C10 axial | 0.1
3: C1-O2-C3-C4 -180°; C5-C6-C7-C8 -65°; C9-C10-N11-C12 -162°; C10-N11-C12-C13 -179°; C6 on C7 equatorial; N11 on C10 axial | 0.2
4: C1-O2-C3-C4 0°; C5-C6-C7-C8 -64°; C9-C10-N11-C12 -159°; C10-N11-C12-C13 180°; C6 on C7 equatorial; N11 on C10 axial | 0.6
5: C1-O2-C3-C4 179°; C5-C6-C7-C8 127°; C9-C10-N11-C12 -73°; C10-N11-C12-C13 -3°; C6 on C7 equatorial; N11 on C10 axial | 13.1

## COc1ccc([C@H]2CC[C@H](O)CC2)cc1

1: C1-O2-C3-C4 179°; C5-C6-C7-C8 -62°; C9-C10-O11-H27 -178°; C6 on C7 equatorial; O11 on C10 equatorial | 0.0
2: C1-O2-C3-C4 -179°; C5-C6-C7-C8 118°; C9-C10-O11-H27 -179°; C6 on C7 equatorial; O11 on C10 equatorial | 0.6
3: C1-O2-C3-C4 -178°; C5-C6-C7-C8 -62°; C9-C10-O11-H27 -63°; C6 on C7 equatorial; O11 on C10 equatorial | 1.0
4: C1-O2-C3-C4 -180°; C5-C6-C7-C8 -61°; C9-C10-O11-H27 -177° | 25.5
5: C1-O2-C3-C4 -180°; C5-C6-C7-C8 110°; C9-C10-O11-H27 175° | 28.3

## COc1ccc([C@H]2CC[C@H](S)CC2)cc1

1: C1-O2-C3-C4 180°; C5-C6-C7-C8 -63°; C9-C10-S11-H27 -62°; C6 on C7 equatorial; S11 on C10 equatorial | 0.0
2: C1-O2-C3-C4 -180°; C5-C6-C7-C8 118°; C9-C10-S11-H27 -62°; C6 on C7 equatorial; S11 on C10 equatorial | 0.5
3: C1-O2-C3-C4 0°; C5-C6-C7-C8 119°; C9-C10-S11-H27 57°; C6 on C7 equatorial; S11 on C10 equatorial | 0.7
4: C1-O2-C3-C4 180°; C5-C6-C7-C8 118°; C9-C10-S11-H27 58°; C6 on C7 equatorial; S11 on C10 equatorial | 1.3

## COc1ccc([C@H]2CC[C@H](SC)CC2)cc1

1: C1-O2-C3-C4 1°; C5-C6-C7-C8 119°; C9-C10-S11-C12 173°; C6 on C7 equatorial; S11 on C10 equatorial | 0.0
2: C1-O2-C3-C4 0°; C5-C6-C7-C8 -62°; C9-C10-S11-C12 169°; C6 on C7 equatorial; S11 on C10 equatorial | 0.6
3: C1-O2-C3-C4 0°; C5-C6-C7-C8 118°; C9-C10-S11-C12 -63°; C6 on C7 equatorial; S11 on C10 equatorial | 2.4